Reaction enthalpies from bond strengths, calculated (isolated molecules, 298.15 K, bond dissociation enthalpies in kJ/mol, ±3 kJ/mol):

CC(=O)Oc1cccc(CCN(C)C)c1 + water, O -> CC(=O)Oc1cccc(C(O)CN(C)C)c1 + hydrogen, [H][H]: ΔH 66 kJ/mol
  broken: C-H in CC(=O)Oc1cccc(CCN(C)C)c1 368, O-H in water, O 496
  formed: C-O in CC(=O)Oc1cccc(C(O)CN(C)C)c1 363, H-H in hydrogen, [H][H] 435